## Computed electron affinities of radicals (gas phase, 298.15 K, machine-learned potential, ±0.5 kcal/mol)

radical: anion; electron affinity (kcal/mol)
[CH2]S(=O)(=O)C(N)C(=O)OCN: [CH2-]S(=O)(=O)C(N)C(=O)OCN; 63.0
CS(=O)(=O)[C](N)C(=O)OCN: CS(=O)(=O)[C-](N)C(=O)OCN; 49.9